## Calculated reaction enthalpies from bond strengths (gas phase, 298.15 K, bond dissociation enthalpies in kcal/mol, machine-learned potential, ±0.5 kcal/mol)

C=NOC(=O)CCC(C)=O + BrBr → C=NOC(=O)CBr + CC(=O)CBr; broken C-C in C=NOC(=O)CCC(C)=O 82.3, Br-Br in BrBr 46.0; formed C-Br in C=NOC(=O)CBr 62.6, C-Br in CC(=O)CBr 62.5; ΔH 128.3 - 125.1 = 3.2 kcal/mol